Conformers (computed, isolated molecules, atoms numbered as in the SMILES, hydrogens last, from a machine-learned potential, ±0.4 kJ/mol)

C=C[C@H](NC(C)=O)S/C=C/Cl:

conformer,shape,energy above the lowest (kJ/mol)
1,C1-C2-C3-N4 -2°; C2-C3-N4-C5 141°; C3-N4-C5-C6 169°; C2-C3-S8-C9 61°; C3-S8-C9-C10 124°,0.00
2,C1-C2-C3-N4 0°; C2-C3-N4-C5 140°; C3-N4-C5-C6 173°; C2-C3-S8-C9 63°; C3-S8-C9-C10 123°,0.44
3,C1-C2-C3-N4 -132°; C2-C3-N4-C5 146°; C3-N4-C5-C6 170°; C2-C3-S8-C9 174°; C3-S8-C9-C10 -122°,0.57
4,C1-C2-C3-N4 -130°; C2-C3-N4-C5 145°; C3-N4-C5-C6 174°; C2-C3-S8-C9 -62°; C3-S8-C9-C10 -129°,6.46
5,C1-C2-C3-N4 -3°; C2-C3-N4-C5 100°; C3-N4-C5-C6 9°; C2-C3-S8-C9 -171°; C3-S8-C9-C10 132°,11.98

C=C[C@H](NC(C)=O)S/C=C\Cl:

conformer,shape,energy above the lowest (kJ/mol)
1,C1-C2-C3-N4 130°; C2-C3-N4-C5 135°; C3-N4-C5-C6 175°; C2-C3-S8-C9 -170°; C3-S8-C9-C10 -172°,0.00
2,C1-C2-C3-N4 -122°; C2-C3-N4-C5 138°; C3-N4-C5-C6 176°; C2-C3-S8-C9 -176°; C3-S8-C9-C10 -168°,1.01
3,C1-C2-C3-N4 -122°; C2-C3-N4-C5 136°; C3-N4-C5-C6 179°; C2-C3-S8-C9 -176°; C3-S8-C9-C10 -169°,1.03
4,C1-C2-C3-N4 -2°; C2-C3-N4-C5 135°; C3-N4-C5-C6 173°; C2-C3-S8-C9 57°; C3-S8-C9-C10 163°,4.37
5,C1-C2-C3-N4 -124°; C2-C3-N4-C5 128°; C3-N4-C5-C6 -180°; C2-C3-S8-C9 -58°; C3-S8-C9-C10 -174°,8.21

C=C[C@H](NC(C)=O)S/C=C\F:

conformer,shape,energy above the lowest (kJ/mol)
1,C1-C2-C3-N4 -6°; C2-C3-N4-C5 138°; C3-N4-C5-C6 171°; C2-C3-S8-C9 -170°; C3-S8-C9-C10 -159°,0.00
2,C1-C2-C3-N4 -7°; C2-C3-N4-C5 136°; C3-N4-C5-C6 176°; C2-C3-S8-C9 -170°; C3-S8-C9-C10 -163°,0.34
3,C1-C2-C3-N4 -127°; C2-C3-N4-C5 139°; C3-N4-C5-C6 175°; C2-C3-S8-C9 -179°; C3-S8-C9-C10 -159°,4.25
4,C1-C2-C3-N4 1°; C2-C3-N4-C5 130°; C3-N4-C5-C6 172°; C2-C3-S8-C9 60°; C3-S8-C9-C10 143°,6.23

C=C[C@H](NC(C)=O)S/C=C/N(C)C:

conformer,shape,energy above the lowest (kJ/mol)
1,C1-C2-C3-N4 2°; C2-C3-N4-C5 134°; C3-N4-C5-C6 173°; C2-C3-S8-C9 67°; C3-S8-C9-C10 104°,0.00
2,C1-C2-C3-N4 5°; C2-C3-N4-C5 130°; C3-N4-C5-C6 174°; C2-C3-S8-C9 73°; C3-S8-C9-C10 -93°,5.69
3,C1-C2-C3-N4 -122°; C2-C3-N4-C5 142°; C3-N4-C5-C6 171°; C2-C3-S8-C9 66°; C3-S8-C9-C10 97°,8.02
4,C1-C2-C3-N4 0°; C2-C3-N4-C5 163°; C3-N4-C5-C6 -22°; C2-C3-S8-C9 77°; C3-S8-C9-C10 -93°,9.31
5,C1-C2-C3-N4 0°; C2-C3-N4-C5 92°; C3-N4-C5-C6 7°; C2-C3-S8-C9 -168°; C3-S8-C9-C10 114°,10.88